Isomers (calculated, gas phase, 298.15 K)

**C6H11BO2 (±0.19 kcal/mol)**

isomer: ΔH relative to the lowest isomer listed (kcal/mol)
C=CC/C(C)=C\B(O)O: 0.0
C=CC/C(C)=C/B(O)O: 0.4

**C11H13NO (±0.6 kcal/mol)**

C=CC/C(Cc1ccccc1)=N\O: 28.6
C=C[C@H](Cc1ccccc1)OC=N: 4.0
Cc1ccc([C@H]2N[C@@H]2[C@@H]2CO2)cc1: 30.8
CC(=O)[C@H]1N[C@@H]1Cc1ccccc1: 2.1
C=C[C@H](OC=N)c1ccc(C)cc1: 3.6
C=CC[C@H]1O[C@@H]1c1ccc(N)cc1: 17.3
c1ccc(C[C@H]2N[C@@H]2[C@@H]2CO2)cc1: 33.6
Nc1ccc([C@H]2O[C@@H]2C2CC2)cc1: 22.7
C=C[C@H](OC(C)=N)c1ccccc1: 0.0
c1cc([C@H]2O[C@@H]2C2CCC2)ccn1: 27.7
C=CC/C(=N\O)c1ccc(C)cc1: 26.6
CC(=O)C[C@H]1N[C@H]1c1ccccc1: 3.3

**C10H16O3 (±0.6 kcal/mol)**

CC#CCC(=O)O[C@H](C)CCCO: 32.6
CC(=O)/C=C/C(=O)OCC(C)(C)C: 4.1
CC(C)(C)[C@H](C=O)/C=C/CC(=O)O: 4.8
COC[C@H]1C=CCC[C@@H]1CC(=O)O: 6.9
CC(=O)C/C(O)=C/C(=O)CC(C)C: 0.0
CC(=O)O[C@H]1CCC[C@H](C2CC2)O1: 12.9
CC(=O)C[C@H]1CC[C@H](CCO)C1=O: 0.4
C=C[C@H](CC(C)=O)OC/C=C/OC: 51.6

**C8H12N4O2S (±0.2 kcal/mol)**

CS[C@H]1C[C@H](C(=O)c2nnn[nH]2)CCO1: 0.0
CS[C@H]1C[C@@H](C(=O)c2nnn[nH]2)CCO1: 1.1

**C20H34OS2 (±0.3 kcal/mol)**

O[C@]1(SC2CCCCCCC2)CSC[C@H]2CC[C@@H]3CCC[C@@H]3[C@H]21: 5.6
O[C@]1(SC2CCCCCCC2)CSC[C@H]2CC[C@H]3CCC[C@@H]3[C@@H]21: 9.3
O[C@]1(SC2CCCCCCC2)CSC[C@H]2CC[C@H]3CCC[C@@H]3[C@H]21: 0.0
O[C@]1(SC2CCCCCCC2)CSC[C@H]2CC[C@@H]3CCC[C@H]3[C@H]21: 7.2

**C7H8N2O2 (±0.5 kcal/mol)**

CC(=O)Cc1nccc(O)n1: 3.5
NCc1ccc([N+](=O)[O-])cc1: 72.9
NC(=O)c1ccc([C@H]2CO2)[nH]1: 25.0
CCc1ccnc(C(=O)O)n1: 0.0
COc1nccc([C@H]2CO2)n1: 44.6
CC(=O)Cc1ccnc(O)n1: 3.6

**C15H23N3O3S (±0.3 kcal/mol)**

CC[C@H]1NCS[C@@H](NC(=O)n2ccc(CCCO)c2)[C@H]1C=O: 0.2
CC[C@H]1NCS[C@H](NC(=O)n2ccc(CCCO)c2)[C@@H]1C=O: 0.5
CC[C@H]1NCS[C@H](NC(=O)n2ccc(CCCO)c2)[C@H]1C=O: 1.8
CC[C@H]1NCS[C@@H](NC(=O)n2ccc(CCCO)c2)[C@@H]1C=O: 0.0

**C13H17NO (±0.2 kcal/mol)**

NC[C@H]1CCC=C[C@H]1Oc1ccccc1: 0.8
NC[C@H]1CCC=C[C@@H]1Oc1ccccc1: 0.0